Computed isomers (gas phase, 298.15 K):

**C8H12O2 (±0.2 kcal/mol)**

isomer: relative enthalpy (kcal/mol)
CC(=O)[C@@H]1CC[C@@H]1[C@@H]1CO1: 2.4
CC(=O)[C@@H]1CC[C@@H]1[C@H]1CO1: 1.4
CC(=O)[C@@H]1CC[C@H]1[C@H]1CO1: 0.2
CC(=O)[C@@H]1CC[C@H]1[C@@H]1CO1: 0.0

**C5H6O4S2 (±0.5 kcal/mol)**

CS(=O)(=O)Oc1ccc(S)o1: 20.0
O=S(=O)(O)OCc1cccs1: 0.0

**C2H3BN2O3 (±0.4 kcal/mol)**

OB(O)c1conn1: 19.8
OB(O)c1cnno1: 25.3
OB(O)c1nnco1: 0.0
OB(O)c1ncon1: 14.0
OB(O)c1ncno1: 7.5